Computed positions (Å), relaxed molecules. Atoms in the order of the SMILES, hydrogens last

N#CC(=O)CCC(=O)Br

Double bonds: C3=O4, C7=O8
Triple bond: N1#C2

{"atoms": ["N", "C", "C", "O", "C", "C", "C", "O", "Br", "H", "H", "H", "H"],
 "positions": [[1.08, -3.62, 0.41], [1.0, -2.47, 0.42], [0.85, -1.0, 0.43], [1.81, -0.29, 0.58], [-0.56, -0.51, 0.28], [-0.62, 1.01, 0.22], [-0.04, 1.52, -1.07], [0.32, 0.88, -2.0], [0.03, 3.47, -1.12], [-1.13, -0.88, 1.13], [-0.99, -0.97, -0.61], [-1.65, 1.36, 0.27], [-0.08, 1.47, 1.04]]}

C[C@@H](Cl)CCN

{"atoms": ["C", "C", "Cl", "C", "C", "N", "H", "H", "H", "H", "H", "H", "H", "H", "H", "H"],
 "positions": [[1.82, -1.26, -0.52], [0.56, -0.44, -0.7], [-0.44, -1.19, -2.0], [-0.26, -0.35, 0.58], [-1.42, 0.63, 0.48], [-0.92, 1.98, 0.27], [2.46, -0.79, 0.23], [1.57, -2.27, -0.19], [2.37, -1.33, -1.45], [0.78, 0.56, -1.06], [0.41, -0.03, 1.38], [-0.63, -1.34, 0.84], [-2.05, 0.36, -0.37], [-2.04, 0.53, 1.38], [-1.67, 2.6, 0.0], [-0.53, 2.35, 1.13]]}

CC(=O)CC(=O)C(F)F

Double bonds: C2=O3, C5=O6

{"atoms": ["C", "C", "O", "C", "C", "O", "C", "F", "F", "H", "H", "H", "H", "H", "H"],
 "positions": [[-1.85, 1.07, -1.06], [-0.93, 0.45, -0.04], [-1.34, -0.11, 0.95], [0.56, 0.57, -0.31], [1.36, -0.1, 0.77], [2.12, 0.48, 1.49], [1.16, -1.62, 0.96], [2.34, -2.2, 1.24], [0.7, -2.16, -0.2], [-1.64, 2.14, -1.13], [-1.66, 0.64, -2.04], [-2.88, 0.91, -0.77], [0.85, 1.62, -0.36], [0.77, 0.11, -1.28], [0.45, -1.82, 1.75]]}

CC#C[C@@H]1C[C@@H]1/C=C/SC

Double bond: C7=C8
Triple bond: C2#C3

{"atoms": ["C", "C", "C", "C", "C", "C", "C", "C", "S", "C", "H", "H", "H", "H", "H", "H", "H", "H", "H", "H", "H", "H"],
 "positions": [[1.96, -0.77, 3.57], [0.71, -0.67, 2.83], [-0.33, -0.59, 2.22], [-1.56, -0.49, 1.48], [-1.89, -1.52, 0.43], [-1.54, -0.13, 0.0], [-0.25, 0.13, -0.67], [-0.09, 1.05, -1.62], [1.47, 1.44, -2.31], [1.01, 1.59, -4.04], [1.77, -0.93, 4.63], [2.55, 0.14, 3.47], [2.56, -1.6, 3.21], [-2.4, -0.09, 2.04], [-2.92, -1.84, 0.34], [-1.15, -2.29, 0.26], [-2.36, 0.5, -0.32], [0.6, -0.46, -0.35], [-0.93, 1.65, -1.96], [1.89, 1.92, -4.58], [0.22, 2.33, -4.16], [0.68, 0.63, -4.44]]}

CC(=O)O/C=C\C=N/[C@@H]1CO1

Double bonds: C2=O3, C5=C6, C7=N8

{"atoms": ["C", "C", "O", "O", "C", "C", "C", "N", "C", "C", "O", "H", "H", "H", "H", "H", "H", "H", "H", "H"],
 "positions": [[-0.17, -2.95, 2.88], [-1.08, -2.34, 1.85], [-2.24, -2.59, 1.69], [-0.39, -1.43, 1.11], [-1.09, -0.77, 0.12], [-0.5, 0.15, -0.65], [0.91, 0.48, -0.51], [1.62, 1.3, -1.19], [1.07, 2.08, -2.24], [0.73, 3.48, -2.03], [-0.3, 2.5, -2.25], [0.21, -2.17, 3.53], [0.68, -3.42, 2.38], [-0.72, -3.69, 3.45], [-2.13, -1.06, 0.04], [-1.1, 0.64, -1.39], [1.45, -0.05, 0.27], [1.45, 1.78, -3.21], [0.85, 4.2, -2.83], [0.77, 3.86, -1.02]]}

C#CC[C@@H]1C[C@@H]1C(F)(F)F

Triple bond: C1#C2

{"atoms": ["C", "C", "C", "C", "C", "C", "C", "F", "F", "F", "H", "H", "H", "H", "H", "H", "H"],
 "positions": [[-0.4, 2.89, -2.02], [-0.37, 1.75, -1.65], [-0.35, 0.37, -1.16], [-0.56, 0.32, 0.34], [0.6, 0.42, 1.28], [-0.18, -0.87, 1.18], [0.45, -2.09, 0.59], [0.88, -2.91, 1.56], [1.51, -1.82, -0.19], [-0.42, -2.78, -0.16], [-0.42, 3.9, -2.36], [-1.13, -0.2, -1.66], [0.6, -0.09, -1.43], [-1.47, 0.81, 0.66], [0.5, 0.99, 2.19], [1.59, 0.42, 0.84], [-0.84, -1.12, 1.99]]}